Calculated positions (Å), relaxed molecules. Atoms in the order of the SMILES, hydrogens last

atom  x (Å)   y (Å)   z (Å)
C1    0.758   -2.058  -0.318
O2    -0.365  -2.135  0.567
P3    -0.330  -1.524  2.046
O4    1.014   -2.261  2.578
C5    1.447   -1.930  3.894
O6    0.351   -0.047  1.852
C7    -0.524  1.042   1.515
C8    -0.616  1.230   0.031
C9    -1.650  0.656   -0.705
C10   -1.695  0.769   -2.086
C11   -0.696  1.463   -2.772
N12   -0.768  1.630   -4.155
C13   0.342   2.045   -2.040
C14   0.377   1.926   -0.658
H15   0.996   -1.017  -0.532
H16   1.621   -2.552  0.123
H17   0.465   -2.563  -1.232
H18   2.165   -2.686  4.194
H19   0.609   -1.931  4.594
H20   1.919   -0.949  3.902
H21   -0.102  1.923   1.993
H22   -1.516  0.860   1.938
H23   -2.424  0.101   -0.191
H24   -2.509  0.320   -2.640
H25   -1.293  0.918   -4.634
H26   0.118   1.798   -4.601
H27   1.117   2.595   -2.557
H28   1.192   2.376   -0.106

Bonds of each atom but hydrogen, with their lengths:
C1: O2 1.432, H15 1.089, H16 1.088, H17 1.085
O2: C1 1.432, P3 1.601
P3: O2 1.601, O4 1.623, O6 1.638
O4: P3 1.623, C5 1.424
C5: O4 1.424, H18 1.085, H19 1.092, H20 1.089
O6: P3 1.638, C7 1.437
C7: O6 1.437, C8 1.499, H21 1.088, H22 1.094
C8: C7 1.499, C9 1.393, C14 1.395
C9: C8 1.393, C10 1.386, H23 1.082
C10: C9 1.386, C11 1.397, H24 1.082
C11: C10 1.397, N12 1.395, C13 1.397
N12: C11 1.395, H25 1.006, H26 1.006
C13: C11 1.397, C14 1.388, H27 1.082
C14: C8 1.395, C13 1.388, H28 1.082

Aromatic bonds: C8:C9, C8:C14, C9:C10, C10:C11, C11:C13, C13:C14

SMILES: COP(OC)OCc1ccc(N)cc1


atom  x (Å)   y (Å)   z (Å)
C1    3.113   1.601   1.762
Si2   1.483   0.652   1.720
C3    1.922   -1.151  1.865
C4    0.451   1.331   3.113
C5    0.786   1.104   -0.006
O6    1.533   1.949   -0.770
C7    -0.367  0.674   -0.559
C8    -1.258  -0.221  0.165
O9    -1.024  -0.614  1.300
C10   -2.546  -0.639  -0.533
C11   -2.343  -1.070  -1.938
C12   -2.717  -0.561  -3.138
C13   -2.163  -1.428  -4.136
C14   -1.496  -2.392  -3.462
O15   -1.593  -2.193  -2.120
H16   3.609   1.390   2.711
H17   2.982   2.684   1.715
H18   3.810   1.298   0.976
H19   2.591   -1.445  1.055
H20   2.450   -1.317  2.806
H21   1.042   -1.788  1.842
H22   1.023   1.284   4.041
H23   -0.473  0.774   3.241
H24   0.206   2.378   2.930
H25   2.330   2.186   -0.288
H26   -0.638  0.990   -1.558
H27   -3.000  -1.427  0.066
H28   -3.218  0.221   -0.535
H29   -3.312  0.322   -3.292
H30   -2.252  -1.341  -5.205
H31   -0.932  -3.253  -3.768

Bonds of each atom but hydrogen, with their lengths:
C1: Si2 1.887, H16 1.091, H17 1.092, H18 1.093
Si2: C1 1.887, C3 1.861, C4 1.862, C5 1.916
C3: Si2 1.861, H19 1.091, H20 1.092, H21 1.087
C4: Si2 1.862, H22 1.091, H23 1.086, H24 1.091
C5: Si2 1.916, O6 1.362, C7 1.349
O6: C5 1.362, H25 0.961
C7: C5 1.349, C8 1.456, H26 1.082
C8: C7 1.456, O9 1.224, C10 1.523
O9: C8 1.224
C10: C8 1.523, C11 1.484, H27 1.089, H28 1.091
C11: C10 1.484, C12 1.356, O15 1.363
C12: C11 1.356, C13 1.433, H29 1.076
C13: C12 1.433, C14 1.352, H30 1.076
C14: C13 1.352, O15 1.360, H31 1.074
O15: C11 1.363, C14 1.360

Double bonds: C5=C7, C8=O9
Aromatic bonds: C11:C12, C11:O15, C12:C13, C13:C14, C14:O15

C5=C7 Z: Si2 and C8 on the same side

SMILES: C[Si](C)(C)/C(O)=C\C(=O)Cc1ccco1


atom  x (Å)   y (Å)   z (Å)
C1    -1.223  0.129   2.937
S2    0.450   0.304   2.420
O3    1.295   0.360   3.571
O4    0.509   1.366   1.446
C5    0.793   -1.208  1.538
C6    0.093   -1.151  0.188
O7    -1.089  -1.403  0.120
C8    0.936   -0.744  -0.984
C9    0.130   -0.344  -2.204
O10   1.026   -0.439  -3.322
B11   -0.529  1.105   -2.155
O12   -0.678  1.912   -1.081
O13   -0.966  1.552   -3.371
H14   -1.490  1.087   3.379
H15   -1.842  -0.092  2.072
H16   -1.275  -0.662  3.679
H17   1.879   -1.237  1.456
H18   0.433   -2.041  2.138
H19   1.562   -1.608  -1.237
H20   1.625   0.043   -0.669
H21   -0.674  -1.081  -2.322
H22   0.642   0.073   -4.037
H23   -0.281  1.638   -0.245
H24   -1.326  2.441   -3.317

Bonds of each atom but hydrogen, with their lengths:
C1: S2 1.760, H14 1.088, H15 1.086, H16 1.086
S2: C1 1.760, O3 1.429, O4 1.442, C5 1.784
O3: S2 1.429
O4: S2 1.442
C5: S2 1.784, C6 1.522, H17 1.089, H18 1.088
C6: C5 1.522, O7 1.210, C8 1.500
O7: C6 1.210
C8: C6 1.500, C9 1.516, H19 1.097, H20 1.092
C9: C8 1.516, O10 1.436, B11 1.593, H21 1.097
O10: C9 1.436, H22 0.960
B11: C9 1.593, O12 1.352, O13 1.367
O12: B11 1.352, H23 0.965
O13: B11 1.367, H24 0.961

Double bonds: S2=O3, S2=O4, C6=O7

C9 [C@H]: H21, O10, B11 anticlockwise seen from C8

SMILES: CS(=O)(=O)CC(=O)C[C@H](O)B(O)O


atom  x (Å)   y (Å)   z (Å)
C1    -1.875  -1.015  -4.285
O2    -1.610  -0.498  -3.004
C3    -0.683  -1.298  -2.305
C4    -0.419  -0.698  -0.943
C5    0.270   0.658   -1.027
C6    0.337   1.319   0.358
C7    0.463   0.290   1.493
C8    1.119   0.885   2.733
C9    0.398   2.097   3.295
O10   -0.953  1.821   3.639
C11   1.228   -0.929  0.988
C12   0.436   -1.662  -0.104
H13   -2.304  -2.020  -4.225
H14   -2.588  -0.351  -4.764
H15   -0.964  -1.061  -4.889
H16   -1.076  -2.319  -2.199
H17   0.257   -1.363  -2.872
H18   -1.388  -0.558  -0.457
H19   -0.253  1.303   -1.732
H20   1.279   0.507   -1.423
H21   1.191   2.001   0.393
H22   -0.555  1.926   0.519
H23   -0.542  -0.037  1.774
H24   1.185   0.117   3.512
H25   2.149   1.174   2.496
H26   0.349   2.892   2.554
H27   0.942   2.487   4.161
H28   -0.953  1.149   4.324
H29   1.450   -1.611  1.812
H30   2.192   -0.596  0.594
H31   -0.210  -2.418  0.346
H32   1.130   -2.193  -0.762

Bonds of each atom but hydrogen, with their lengths:
C1: O2 1.407, H13 1.094, H14 1.086, H15 1.094
O2: C1 1.407, C3 1.410
C3: O2 1.410, C4 1.512, H16 1.099, H17 1.100
C4: C3 1.512, C5 1.523, C12 1.538, H18 1.093
C5: C4 1.523, C6 1.536, H19 1.089, H20 1.094
C6: C5 1.536, C7 1.537, H21 1.093, H22 1.091
C7: C6 1.537, C8 1.524, C11 1.525, H23 1.094
C8: C7 1.524, C9 1.518, H24 1.096, H25 1.096
C9: C8 1.518, O10 1.421, H26 1.088, H27 1.095
O10: C9 1.421, H28 0.960
C11: C7 1.525, C12 1.535, H29 1.092, H30 1.093
C12: C4 1.538, C11 1.535, H31 1.091, H32 1.094

C7 [C@H]: H23, C8, C11 anticlockwise seen from C6

SMILES: COC[C@@H]1CC[C@H](CCO)CC1